# Bond dissociation enthalpies, computed (isolated molecules, 298.15 K, from a machine-learned potential, ±0.6 kcal/mol)

## NC(=O)C(N)C(=O)NCOC(F)(F)F

{"bond": "C-N", "radicals_formed": "amino radical, [NH2] + NC([C]=O)C(=O)NCOC(F)(F)F", "bond_dissociation_enthalpy_kcal_per_mol": 106.3}
{"bond": "C-C", "radicals_formed": "N[C]=O + N[CH]C(=O)NCOC(F)(F)F", "bond_dissociation_enthalpy_kcal_per_mol": 78.9}
{"bond": "C-N", "radicals_formed": "NC(=O)[CH]C(=O)NCOC(F)(F)F + amino radical, [NH2]", "bond_dissociation_enthalpy_kcal_per_mol": 84.7}
{"bond": "C-C", "radicals_formed": "N[CH]C(N)=O + O=[C]NCOC(F)(F)F", "bond_dissociation_enthalpy_kcal_per_mol": 77.2}
{"bond": "C-N", "radicals_formed": "NC(=O)C(N)[C]=O + [NH]COC(F)(F)F", "bond_dissociation_enthalpy_kcal_per_mol": 104.3}
{"bond": "C-N", "radicals_formed": "[NH]C(=O)C(N)C(N)=O + [CH2]OC(F)(F)F", "bond_dissociation_enthalpy_kcal_per_mol": 100.5}
{"bond": "C-O", "radicals_formed": "[CH2]NC(=O)C(N)C(N)=O + [O]C(F)(F)F", "bond_dissociation_enthalpy_kcal_per_mol": 92.8}
{"bond": "C-O", "radicals_formed": "NC(=O)C(N)C(=O)NC[O] + F[C](F)F", "bond_dissociation_enthalpy_kcal_per_mol": 103.6}
{"bond": "C-F", "radicals_formed": "NC(=O)C(N)C(=O)NCO[C](F)F + fluorine atom, [F]", "bond_dissociation_enthalpy_kcal_per_mol": 128.0}
{"bond": "N-H", "radicals_formed": "[NH]C(=O)C(N)C(=O)NCOC(F)(F)F + hydrogen atom, [H]", "bond_dissociation_enthalpy_kcal_per_mol": 114.6}
{"bond": "C-H", "radicals_formed": "N[C](C(N)=O)C(=O)NCOC(F)(F)F + hydrogen atom, [H]", "bond_dissociation_enthalpy_kcal_per_mol": 80.0}
{"bond": "N-H", "radicals_formed": "[NH]C(C(N)=O)C(=O)NCOC(F)(F)F + hydrogen atom, [H]", "bond_dissociation_enthalpy_kcal_per_mol": 102.3}
{"bond": "N-H", "radicals_formed": "NC(=O)C(N)C(=O)[N]COC(F)(F)F + hydrogen atom, [H]", "bond_dissociation_enthalpy_kcal_per_mol": 113.2}
{"bond": "C-H", "radicals_formed": "NC(=O)C(N)C(=O)N[CH]OC(F)(F)F + hydrogen atom, [H]", "bond_dissociation_enthalpy_kcal_per_mol": 97.1}

## Cc1ccc(C2=CCCC2C(F)(F)F)cc1

{"bond": "C-C", "radicals_formed": "methyl radical, [CH3] + FC(F)(F)C1CCC=C1c1cc[c]cc1", "bond_dissociation_enthalpy_kcal_per_mol": 103.6}
{"bond": "C-C", "radicals_formed": "Cc1cc[c]cc1 + FC(F)(F)C1[C]=CCC1", "bond_dissociation_enthalpy_kcal_per_mol": 121.1}
{"bond": "C-C", "radicals_formed": "Cc1ccc(C2=CCC[CH]2)cc1 + F[C](F)F", "bond_dissociation_enthalpy_kcal_per_mol": 85.8}
{"bond": "C-F", "radicals_formed": "Cc1ccc(C2=CCCC2[C](F)F)cc1 + fluorine atom, [F]", "bond_dissociation_enthalpy_kcal_per_mol": 126.9}
{"bond": "C-H", "radicals_formed": "[CH2]c1ccc(C2=CCCC2C(F)(F)F)cc1 + hydrogen atom, [H]", "bond_dissociation_enthalpy_kcal_per_mol": 88.4}
{"bond": "C-H", "radicals_formed": "Cc1[c]cc(C2=CCCC2C(F)(F)F)cc1 + hydrogen atom, [H]", "bond_dissociation_enthalpy_kcal_per_mol": 112.5}
{"bond": "C-H", "radicals_formed": "Cc1c[c]c(C2=CCCC2C(F)(F)F)cc1 + hydrogen atom, [H]", "bond_dissociation_enthalpy_kcal_per_mol": 112.1}
{"bond": "C-H", "radicals_formed": "Cc1ccc(C2=[C]CCC2C(F)(F)F)cc1 + hydrogen atom, [H]", "bond_dissociation_enthalpy_kcal_per_mol": 113.8}
{"bond": "C-H", "radicals_formed": "Cc1ccc(C2=C[CH]CC2C(F)(F)F)cc1 + hydrogen atom, [H]", "bond_dissociation_enthalpy_kcal_per_mol": 80.9}
{"bond": "C-H", "radicals_formed": "Cc1ccc(C2=CC[CH]C2C(F)(F)F)cc1 + hydrogen atom, [H]", "bond_dissociation_enthalpy_kcal_per_mol": 98.2}
{"bond": "C-H", "radicals_formed": "Cc1ccc(C2=CCC[C]2C(F)(F)F)cc1 + hydrogen atom, [H]", "bond_dissociation_enthalpy_kcal_per_mol": 88.8}